Computed reaction enthalpies from bond strengths (gas phase, 298.15 K, bond dissociation enthalpies in kJ/mol, machine-learned potential, ±1.9 kJ/mol)

COCCN=C=S + N -> COCN + CN=C=S
Broken: C-C in COCCN=C=S 325.7, N-H in N 448.6
Formed: C-N in COCN 367.7, C-H in CN=C=S 381.8
ΔH = 774.3 - 749.5 = 24.8 kJ/mol